**Computed tautomeric equilibria (isolated molecules, 298.15 K, ±1.7 kJ/mol)**

| tautomer A | tautomer B | ΔH (A to B) (kJ/mol) | ΔG (A to B) (kJ/mol) |
| --- | --- | --- | --- |
| CC(O)=COC(F)(F)F | C=C(O)COC(F)(F)F | 13.9 | 14.0 |
| CC(=O)COC(F)(F)F | C=C(O)COC(F)(F)F | 45.8 | 48.0 |
| C1=CNC(=Cc2ccccc2)C(C2CC2)=C1 | c1ccc(Cc2ncccc2C2CC2)cc1 | -73.0 | -72.5 |